**Calculated bond dissociation enthalpies (isolated molecules, 298.15 K, machine-learned potential, ±0.5 kcal/mol)**

FC(F)(F)c1ccc(S)nc1

bond	radicals formed	bond dissociation enthalpy (kcal/mol)
C-S	FC(F)(F)c1cc[c]nc1 + sulfanyl radical, [SH]	85.5
S-H	FC(F)(F)c1ccc([S])nc1 + hydrogen atom, [H]	87.6
C-H	FC(F)(F)c1[c]nc(S)cc1 + hydrogen atom, [H]	108.7
C-C	F[C](F)F + Sc1cc[c]cn1	110.7
C-H	FC(F)(F)c1[c]cc(S)nc1 + hydrogen atom, [H]	113.6
C-H	FC(F)(F)c1c[c]c(S)nc1 + hydrogen atom, [H]	114.2
C-F	fluorine atom, [F] + F[C](F)c1ccc(S)nc1	118.9

Fc1ccc(-c2ccccc2)nc1

bond	radicals formed	bond dissociation enthalpy (kcal/mol)
C-H	Fc1[c]nc(-c2ccccc2)cc1 + hydrogen atom, [H]	107.7
C-H	Fc1ccc(-c2[c]cccc2)nc1 + hydrogen atom, [H]	111.3
C-H	Fc1c[c]c(-c2ccccc2)nc1 + hydrogen atom, [H]	111.6
C-H	Fc1ccc(-c2c[c]ccc2)nc1 + hydrogen atom, [H]	112.6
C-H	Fc1ccc(-c2cc[c]cc2)nc1 + hydrogen atom, [H]	112.9
C-H	Fc1[c]cc(-c2ccccc2)nc1 + hydrogen atom, [H]	114.6
C-C	Fc1cc[c]nc1 + phenyl radical, [c]1ccccc1	114.9
C-F	fluorine atom, [F] + [c]1ccc(-c2ccccc2)nc1	125.7

Fc1ccc(Br)cn1

bond	radicals formed	bond dissociation enthalpy (kcal/mol)
C-Br	Fc1cc[c]cn1 + bromine atom, [Br]	82.3
C-H	Fc1ccc(Br)[c]n1 + hydrogen atom, [H]	110.0
C-H	Fc1c[c]c(Br)cn1 + hydrogen atom, [H]	114.3
C-H	Fc1[c]cc(Br)cn1 + hydrogen atom, [H]	115.0
C-F	fluorine atom, [F] + Brc1cc[c]nc1	126.2

Fc1ccc(Br)nc1

bond	radicals formed	bond dissociation enthalpy (kcal/mol)
C-Br	Fc1cc[c]nc1 + bromine atom, [Br]	77.7
C-H	Fc1[c]nc(Br)cc1 + hydrogen atom, [H]	109.4
C-H	Fc1c[c]c(Br)nc1 + hydrogen atom, [H]	114.2
C-H	Fc1[c]cc(Br)nc1 + hydrogen atom, [H]	115.1
C-F	fluorine atom, [F] + Brc1cc[c]cn1	125.4

Fc1ccc(C(F)(F)F)cn1

bond	radicals formed	bond dissociation enthalpy (kcal/mol)
C-H	Fc1ccc(C(F)(F)F)[c]n1 + hydrogen atom, [H]	109.8
C-C	Fc1cc[c]cn1 + F[C](F)F	110.8
C-H	Fc1c[c]c(C(F)(F)F)cn1 + hydrogen atom, [H]	114.4
C-H	Fc1[c]cc(C(F)(F)F)cn1 + hydrogen atom, [H]	115.7
C-F	F[C](F)c1ccc(F)nc1 + fluorine atom, [F]	119.9
C-F	fluorine atom, [F] + FC(F)(F)c1cc[c]nc1	126.5

Fc1ccc(C2CC2)cn1

bond	radicals formed	bond dissociation enthalpy (kcal/mol)
C-H	Fc1ccc([C]2CC2)cn1 + hydrogen atom, [H]	97.9
C-H	Fc1ccc(C2CC2)[c]n1 + hydrogen atom, [H]	107.4
C-H	Fc1ccc(C2[CH]C2)cn1 + hydrogen atom, [H]	108.0
C-H	Fc1c[c]c(C2CC2)cn1 + hydrogen atom, [H]	111.8
C-C	Fc1cc[c]cn1 + [CH]1CC1	114.0
C-H	Fc1[c]cc(C2CC2)cn1 + hydrogen atom, [H]	114.7
C-F	fluorine atom, [F] + [c]1ccc(C2CC2)cn1	125.9